## Enthalpies of homolysis (calculated, isolated molecules, 298.15 K, ±0.02 eV)

### CSC1CC(=O)N(F)C1

bond: radicals formed, enthalpy of homolysis (eV)
- C-H: [CH2]SC1CC(=O)N(F)C1 + [H] (hydrogen atom), 4.085
- C-H: CSC1[CH]C(=O)N(F)C1 + [H] (hydrogen atom), 4.069
- C-H: CSC1[CH]N(F)C(=O)C1 + [H] (hydrogen atom), 4.042
- C-H: CS[C]1CC(=O)N(F)C1 + [H] (hydrogen atom), 4.008
- C-S: [CH3] (methyl radical) + O=C1CC([S])CN1F, 3.235
- C-S: C[S] + O=C1C[CH]CN1F, 3.087
- F-N: CSC1C[N]C(=O)C1 + [F] (fluorine atom), 3.006

### CSC1CC(=O)N(O)C1

- C-H: [CH2]SC1CC(=O)N(O)C1 + [H] (hydrogen atom), 4.081
- C-H: CSC1[CH]C(=O)N(O)C1 + [H] (hydrogen atom), 4.046
- C-H: CS[C]1CC(=O)N(O)C1 + [H] (hydrogen atom), 3.996
- C-H: CSC1[CH]N(O)C(=O)C1 + [H] (hydrogen atom), 3.966
- O-H: CSC1CC(=O)N([O])C1 + [H] (hydrogen atom), 3.468
- C-S: [CH3] (methyl radical) + O=C1CC([S])CN1O, 3.229
- C-S: C[S] + O=C1C[CH]CN1O, 3.077
- N-O: CSC1C[N]C(=O)C1 + [OH] (hydroxyl radical), 2.984

### CSC1CNC(=O)C1

- N-H: CSC1C[N]C(=O)C1 + [H] (hydrogen atom), 4.659
- C-H: CSC1[CH]C(=O)NC1 + [H] (hydrogen atom), 4.096
- C-H: [CH2]SC1CNC(=O)C1 + [H] (hydrogen atom), 4.071
- C-H: CS[C]1CNC(=O)C1 + [H] (hydrogen atom), 3.975
- C-H: CSC1[CH]NC(=O)C1 + [H] (hydrogen atom), 3.955
- C-S: [CH3] (methyl radical) + O=C1CC([S])CN1, 3.222
- C-S: C[S] + O=C1C[CH]CN1, 3.052

### CSN1CC(F)CC1=O

- C-F: CSN1C[CH]CC1=O + [F] (fluorine atom), 4.860
- C-H: CSN1C[C](F)CC1=O + [H] (hydrogen atom), 4.341
- C-H: CSN1CC(F)[CH]C1=O + [H] (hydrogen atom), 4.233
- C-H: [CH2]SN1CC(F)CC1=O + [H] (hydrogen atom), 4.143
- C-H: CSN1[CH]C(F)CC1=O + [H] (hydrogen atom), 4.026
- N-S: C[S] + O=C1CC(F)C[N]1, 3.142
- C-S: [CH3] (methyl radical) + O=C1CC(F)CN1[S], 2.803

### CSN1CC(O)CC1=O

- O-H: CSN1CC([O])CC1=O + [H] (hydrogen atom), 4.607
- C-H: CSN1CC(O)[CH]C1=O + [H] (hydrogen atom), 4.188
- C-H: [CH2]SN1CC(O)CC1=O + [H] (hydrogen atom), 4.142
- C-H: CSN1C[C](O)CC1=O + [H] (hydrogen atom), 4.130
- C-O: CSN1C[CH]CC1=O + [OH] (hydroxyl radical), 4.066
- C-H: CSN1[CH]C(O)CC1=O + [H] (hydrogen atom), 4.057
- N-S: C[S] + O=C1CC(O)C[N]1, 3.143
- C-S: [CH3] (methyl radical) + O=C1CC(O)CN1[S], 2.800

### CSN1CC(S)CC1=O

- C-H: [CH2]SN1CC(S)CC1=O + [H] (hydrogen atom), 4.143
- C-H: CSN1CC(S)[CH]C1=O + [H] (hydrogen atom), 4.124
- C-H: CSN1C[C](S)CC1=O + [H] (hydrogen atom), 4.017
- C-H: CSN1[CH]C(S)CC1=O + [H] (hydrogen atom), 4.008
- S-H: CSN1CC([S])CC1=O + [H] (hydrogen atom), 3.802
- N-S: C[S] + O=C1CC(S)C[N]1, 3.151
- C-S: CSN1C[CH]CC1=O + [SH] (sulfanyl radical), 3.136
- C-S: [CH3] (methyl radical) + O=C1CC(S)CN1[S], 2.807

### CSN1CCCC1=O

- C-H: CSN1C[CH]CC1=O + [H] (hydrogen atom), 4.264
- C-H: [CH2]SN1CCCC1=O + [H] (hydrogen atom), 4.140
- C-H: CSN1CC[CH]C1=O + [H] (hydrogen atom), 4.114
- C-H: CSN1[CH]CCC1=O + [H] (hydrogen atom), 4.069
- N-S: C[S] + O=C1CCC[N]1, 3.135
- C-S: [CH3] (methyl radical) + O=C1CCCN1[S], 2.789

### N#CC1CC(=O)N(F)C1

- C-C: [C]#N + O=C1C[CH]CN1F, 5.025
- C-H: N#CC1[CH]N(F)C(=O)C1 + [H] (hydrogen atom), 4.201
- C-H: N#CC1[CH]C(=O)N(F)C1 + [H] (hydrogen atom), 4.199
- C-H: N#C[C]1CC(=O)N(F)C1 + [H] (hydrogen atom), 3.945
- F-N: N#CC1C[N]C(=O)C1 + [F] (fluorine atom), 3.001